Reaction enthalpies from bond strengths, computed (gas phase, 298.15 K, bond dissociation enthalpies in kJ/mol, machine-learned potential, ±2 kJ/mol):

CC(=O)C(=O)Cc1ccco1 + hydrogen peroxide (OO) → 2-carboxymethylfuran (O=C(O)Cc1ccco1) + acetic acid (CC(=O)O)
Broken: C-C in CC(=O)C(=O)Cc1ccco1 310, O-O in hydrogen peroxide (OO) 210
Formed: C-O in 2-carboxymethylfuran (O=C(O)Cc1ccco1) 458, C-O in acetic acid (CC(=O)O) 457
ΔH = 520 - 915 = -395 kJ/mol